## Bond strengths of C#Cc1csc(Br)n1, computed (gas phase, 298.15 K, machine-learned potential, ±1.9 kJ/mol)

| bond | radicals formed | bond dissociation enthalpy (kJ/mol) |
| --- | --- | --- |
| C-Br | C#Cc1cs[c]n1 + [Br] | 327.2 |
| C-H | C#Cc1[c]sc(Br)n1 + [H] | 498.5 |
| C-H | [C]#Cc1csc(Br)n1 + [H] | 548.8 |
| C-C | [C]#C + Brc1n[c]cs1 | 586.5 |